# Calculated conformers of C#C/C=C\[C@H](C)OC=C (gas phase, atoms numbered as in the SMILES, hydrogens last, ±0.4 kJ/mol)

conformer,shape,energy above the lowest (kJ/mol)
1,C3-C4-C5-C6 -106°; C4-C5-O7-C8 -76°; C5-O7-C8-C9 0°,0.00
2,C3-C4-C5-C6 -93°; C4-C5-O7-C8 -159°; C5-O7-C8-C9 0°,5.59
3,C3-C4-C5-C6 -121°; C4-C5-O7-C8 -70°; C5-O7-C8-C9 171°,6.01
4,C3-C4-C5-C6 -92°; C4-C5-O7-C8 -163°; C5-O7-C8-C9 -165°,10.09